# Isomers (calculated, gas phase, 298.15 K)

## C3H7O2PS (±0.007 eV)

{"isomer": "C[S@@](=O)C[P@@H]C=O", "relative_enthalpy_ev": 0.012}
{"isomer": "C[S@@](=O)C[P@H]C=O", "relative_enthalpy_ev": 0.000}

## C6H10N2O4 (±0.02 eV)

{"isomer": "CO[C@@H]1CCN([N+](=O)[O-])C(=O)C1", "relative_enthalpy_ev": 4.205}
{"isomer": "COC(=O)[C@@H]1CCN([N+](=O)[O-])C1", "relative_enthalpy_ev": 3.650}
{"isomer": "O=C(NC[N+](=O)[O-])OCC1CC1", "relative_enthalpy_ev": 3.536}
{"isomer": "O=C(O)[C@@]1([N+](=O)[O-])CCCNC1", "relative_enthalpy_ev": 2.747}
{"isomer": "CO/C(CC(N)=O)=N/CC(=O)O", "relative_enthalpy_ev": 0.000}

## C16H23N3O (±0.013 eV)

{"isomer": "ON[C@@]1(/C=C\\C2CCCCCC2)CCc2ccnnc21", "relative_enthalpy_ev": 0.026}
{"isomer": "ON[C@@]1(/C=C/C2CCCCCC2)CCc2ccnnc21", "relative_enthalpy_ev": 0.000}